**Conformers (calculated, isolated molecules, atoms numbered as in the SMILES, hydrogens last, ±0.4 kJ/mol)**

CCC[C@H](CN)CCO:

conformer: shape | relative energy (kJ/mol)
1: C1-C2-C3-C4 90°; C2-C3-C4-C5 -63°; C3-C4-C5-N6 -56°; C4-C5-N6-H20 -174°; C3-C4-C7-C8 59°; hydrogen bond O9-H···N6 1.85 Å | 0.00
2: C1-C2-C3-C4 -174°; C2-C3-C4-C5 -59°; C3-C4-C5-N6 -178°; C4-C5-N6-H20 -155°; C3-C4-C7-C8 -134°; hydrogen bond O9-H···N6 1.96 Å | 0.82
3: C1-C2-C3-C4 -173°; C2-C3-C4-C5 -57°; C3-C4-C5-N6 -64°; C4-C5-N6-H20 -173°; C3-C4-C7-C8 -179° | 4.95
4: C1-C2-C3-C4 -59°; C2-C3-C4-C5 -55°; C3-C4-C5-N6 -64°; C4-C5-N6-H20 -173°; C3-C4-C7-C8 -179° | 6.01
5: C1-C2-C3-C4 -178°; C2-C3-C4-C5 66°; C3-C4-C5-N6 167°; C4-C5-N6-H20 -70°; C3-C4-C7-C8 -57° | 6.89

CCC[C@H](CN)[S@](C)=O:

1: C1-C2-C3-C4 -179°; C2-C3-C4-C5 -167°; C3-C4-C5-N6 180°; C4-C5-N6-H20 83°; C3-C4-S7-C8 -143°; hydrogen bond N6-H···O9 2.26 Å | 0.00
2: C1-C2-C3-C4 177°; C2-C3-C4-C5 -82°; C3-C4-C5-N6 159°; C4-C5-N6-H20 65°; C3-C4-S7-C8 -84°; hydrogen bond N6-H···O9 2.15 Å | 0.82
3: C1-C2-C3-C4 -174°; C2-C3-C4-C5 -64°; C3-C4-C5-N6 -178°; C4-C5-N6-H20 82°; C3-C4-S7-C8 -143°; hydrogen bond N6-H···O9 2.25 Å | 2.37
4: C1-C2-C3-C4 178°; C2-C3-C4-C5 -164°; C3-C4-C5-N6 -46°; C4-C5-N6-H20 172°; C3-C4-S7-C8 -159°; hydrogen bond N6-H···O9 2.16 Å | 4.35
5: C1-C2-C3-C4 -59°; C2-C3-C4-C5 -56°; C3-C4-C5-N6 -54°; C4-C5-N6-H20 -74°; C3-C4-S7-C8 -76° | 4.90

CCC[C@H](CN)[S@@](C)=O:

1: C1-C2-C3-C4 -177°; C2-C3-C4-C5 -52°; C3-C4-C5-N6 -47°; C4-C5-N6-H20 -59°; C3-C4-S7-C8 -53°; hydrogen bond N6-H···O9 2.21 Å | 0.00
2: C1-C2-C3-C4 -62°; C2-C3-C4-C5 -52°; C3-C4-C5-N6 -47°; C4-C5-N6-H20 -58°; C3-C4-S7-C8 -55°; hydrogen bond N6-H···O9 2.22 Å | 1.28
3: C1-C2-C3-C4 -178°; C2-C3-C4-C5 -73°; C3-C4-C5-N6 -67°; C4-C5-N6-H20 159°; C3-C4-S7-C8 41° | 2.67
4: C1-C2-C3-C4 -178°; C2-C3-C4-C5 -73°; C3-C4-C5-N6 171°; C4-C5-N6-H20 71°; C3-C4-S7-C8 -75° | 4.47
5: C1-C2-C3-C4 -177°; C2-C3-C4-C5 -62°; C3-C4-C5-N6 -51°; C4-C5-N6-H20 -56°; C3-C4-S7-C8 -156° | 5.92